# Calculated enthalpies of homolysis (isolated molecules, 298.15 K, some bonds left out, machine-learned potential, ±0.5 kcal/mol)

## CSCOC(=O)C(O)OC(C)=O

bond	radicals formed	enthalpy of homolysis (kcal/mol)
O-H	CSCOC(=O)C([O])OC(C)=O + hydrogen atom ([H])	107.9
C-H	[CH2]C(=O)OC(O)C(=O)OCSC + hydrogen atom ([H])	98.9
C-O	CSCOC(=O)C([O])O + acetyl radical (C[C]=O)	98.6
C-O	CSC[O] + CC(=O)OC(O)[C]=O	97.9
C-H	CS[CH]OC(=O)C(O)OC(C)=O + hydrogen atom ([H])	95.0
C-C	CSCOC(=O)C(O)O[C]=O + methyl radical ([CH3])	94.9
C-H	[CH2]SCOC(=O)C(O)OC(C)=O + hydrogen atom ([H])	94.8
C-O	CSCOC(=O)[CH]OC(C)=O + hydroxyl radical ([OH])	92.8
C-H	CSCOC(=O)[C](O)OC(C)=O + hydrogen atom ([H])	88.4
C-C	CSCO[C]=O + CC(=O)O[CH]O	87.8
C-O	[CH2]SC + CC(=O)OC(O)C([O])=O	82.7
C-O	CSCOC(=O)[CH]O + CC([O])=O	76.4
C-S	methyl radical ([CH3]) + CC(=O)OC(O)C(=O)OC[S]	74.3

## CSCOC(=O)C(O)SC

bond	radicals formed	enthalpy of homolysis (kcal/mol)
O-H	CSCOC(=O)C([O])SC + hydrogen atom ([H])	105.8
C-O	CSC[O] + CSC(O)[C]=O	98.2
C-H	[CH2]SCOC(=O)C(O)SC + hydrogen atom ([H])	95.0
C-H	[CH2]SC(O)C(=O)OCSC + hydrogen atom ([H])	94.9
C-H	CS[CH]OC(=O)C(O)SC + hydrogen atom ([H])	94.3
C-C	CSCO[C]=O + CS[CH]O	85.4
C-O	CS[CH]C(=O)OCSC + hydroxyl radical ([OH])	82.2
C-H	CSCOC(=O)[C](O)SC + hydrogen atom ([H])	80.8
C-O	[CH2]SC + CSC(O)C([O])=O	77.8
C-S	CSCOC(=O)C(O)[S] + methyl radical ([CH3])	75.7
C-S	methyl radical ([CH3]) + CSC(O)C(=O)OC[S]	73.3
C-S	C[S] + [CH2]OC(=O)C(O)SC	72.3
C-S	CSCOC(=O)[CH]O + C[S]	57.9

## CSCOC(=O)C(O)c1ccccc1

bond	radicals formed	enthalpy of homolysis (kcal/mol)
C-H	CSCOC(=O)C(O)c1[c]cccc1 + hydrogen atom ([H])	113.8
C-H	CSCOC(=O)C(O)c1cc[c]cc1 + hydrogen atom ([H])	112.7
C-H	CSCOC(=O)C(O)c1c[c]ccc1 + hydrogen atom ([H])	112.7
O-H	CSCOC(=O)C([O])c1ccccc1 + hydrogen atom ([H])	110.4
C-O	CSC[O] + O=[C]C(O)c1ccccc1	100.3
C-H	[CH2]SCOC(=O)C(O)c1ccccc1 + hydrogen atom ([H])	95.9
C-H	CS[CH]OC(=O)C(O)c1ccccc1 + hydrogen atom ([H])	95.5
C-C	CSCOC(=O)[CH]O + phenyl radical ([c]1ccccc1)	88.7
C-O	CSCOC(=O)[CH]c1ccccc1 + hydroxyl radical ([OH])	81.4
C-C	CSCO[C]=O + O[CH]c1ccccc1	79.1
C-H	CSCOC(=O)[C](O)c1ccccc1 + hydrogen atom ([H])	79.0
C-S	methyl radical ([CH3]) + O=C(OC[S])C(O)c1ccccc1	75.1
C-S	C[S] + [CH2]OC(=O)C(O)c1ccccc1	73.9

## N#CC(O)C(=O)OCC(N)=O

bond	radicals formed	enthalpy of homolysis (kcal/mol)
N-H	N#CC(O)C(=O)OCC([NH])=O + hydrogen atom ([H])	115.2
O-H	N#CC([O])C(=O)OCC(N)=O + hydrogen atom ([H])	113.2
C-N	N#CC(O)C(=O)OC[C]=O + amino radical ([NH2])	101.7
C-O	N#CC(O)[C]=O + NC(=O)C[O]	101.5
C-C	[C]#N + NC(=O)COC(=O)[CH]O	99.1
C-H	N#CC(O)C(=O)O[CH]C(N)=O + hydrogen atom ([H])	95.9
C-O	N#CC(O)C([O])=O + [CH2]C(N)=O	90.9
C-C	[CH2]OC(=O)C(O)C#N + N[C]=O	87.5
C-O	N#C[CH]C(=O)OCC(N)=O + hydroxyl radical ([OH])	82.7
C-H	N#C[C](O)C(=O)OCC(N)=O + hydrogen atom ([H])	79.2
C-C	N#C[CH]O + NC(=O)CO[C]=O	78.9

## N#CC(O)C(=O)OCCc1ccccc1

bond	radicals formed	enthalpy of homolysis (kcal/mol)
C-H	N#CC(O)C(=O)OCCc1cc[c]cc1 + hydrogen atom ([H])	112.9
C-H	N#CC(O)C(=O)OCCc1c[c]ccc1 + hydrogen atom ([H])	112.6
C-H	N#CC(O)C(=O)OCCc1[c]cccc1 + hydrogen atom ([H])	112.3
O-H	N#CC([O])C(=O)OCCc1ccccc1 + hydrogen atom ([H])	112.3
C-C	[CH2]COC(=O)C(O)C#N + phenyl radical ([c]1ccccc1)	104.5
C-O	N#CC(O)[C]=O + [O]CCc1ccccc1	104.3
C-H	N#CC(O)C(=O)O[CH]Cc1ccccc1 + hydrogen atom ([H])	100.3
C-C	[C]#N + O=C([CH]O)OCCc1ccccc1	99.2
C-O	N#CC(O)C([O])=O + [CH2]Cc1ccccc1	97.0
C-H	N#CC(O)C(=O)OC[CH]c1ccccc1 + hydrogen atom ([H])	89.6
C-O	N#C[CH]C(=O)OCCc1ccccc1 + hydroxyl radical ([OH])	83.0
C-C	[CH2]OC(=O)C(O)C#N + benzyl radical ([CH2]c1ccccc1)	80.1
C-H	N#C[C](O)C(=O)OCCc1ccccc1 + hydrogen atom ([H])	79.4
C-C	N#C[CH]O + O=[C]OCCc1ccccc1	78.7

## N#CC(O)C(=O)OCF

bond	radicals formed	enthalpy of homolysis (kcal/mol)
C-F	[CH2]OC(=O)C(O)C#N + fluorine atom ([F])	114.8
O-H	N#CC([O])C(=O)OCF + hydrogen atom ([H])	112.2
C-H	N#CC(O)C(=O)O[CH]F + hydrogen atom ([H])	102.9
C-O	N#CC(O)C([O])=O + [CH2]F	98.1
C-C	[C]#N + O=C([CH]O)OCF	96.9
C-O	N#CC(O)[C]=O + [O]CF	96.3
C-O	N#C[CH]C(=O)OCF + hydroxyl radical ([OH])	82.0
C-H	N#C[C](O)C(=O)OCF + hydrogen atom ([H])	81.3
C-C	N#C[CH]O + O=[C]OCF	76.7

## N#CC(O)C(=O)OCN

bond	radicals formed	enthalpy of homolysis (kcal/mol)
O-H	N#CC([O])C(=O)OCN + hydrogen atom ([H])	112.2
N-H	N#CC(O)C(=O)OC[NH] + hydrogen atom ([H])	104.5
C-O	N#CC(O)[C]=O + NC[O]	103.2
C-C	[C]#N + NCOC(=O)[CH]O	99.1
C-H	N#CC(O)C(=O)O[CH]N + hydrogen atom ([H])	97.8
C-O	N#CC(O)C([O])=O + [CH2]N	93.8
C-N	[CH2]OC(=O)C(O)C#N + amino radical ([NH2])	92.7
C-O	N#C[CH]C(=O)OCN + hydroxyl radical ([OH])	82.9
C-H	N#C[C](O)C(=O)OCN + hydrogen atom ([H])	78.9
C-C	N#C[CH]O + NCO[C]=O	77.3

## N#CC(O)C(=O)OCO

bond	radicals formed	enthalpy of homolysis (kcal/mol)
O-H	N#CC([O])C(=O)OCO + hydrogen atom ([H])	112.7
O-H	N#CC(O)C(=O)OC[O] + hydrogen atom ([H])	107.4
C-O	N#CC(O)[C]=O + [O]CO	101.4
C-O	[CH2]OC(=O)C(O)C#N + hydroxyl radical ([OH])	101.1
C-H	N#CC(O)C(=O)O[CH]O + hydrogen atom ([H])	99.3
C-O	N#CC(O)C([O])=O + [CH2]O	97.9
C-C	[C]#N + O=C([CH]O)OCO	97.5
C-O	N#C[CH]C(=O)OCO + hydroxyl radical ([OH])	82.3
C-H	N#C[C](O)C(=O)OCO + hydrogen atom ([H])	81.1
C-C	N#C[CH]O + O=[C]OCO	78.0